Proton affinities, calculated (isolated molecules, 298.15 K, ±0.4 kcal/mol)

NCC=CB(O)O

ion formed,atom,proton affinity (kcal/mol)
[NH3+]CC=CB(O)O,N,223.7
NCC=CB(O)[OH2+],O,184.3

OB(O)C=CF

ion formed,atom,proton affinity (kcal/mol)
OB([OH2+])C=CF,O,182.7

OB(O)C=C[SiH3]

ion formed,atom,proton affinity (kcal/mol)
OB([OH2+])C=C[SiH3],O,181.2